## Reaction energies, computed (isolated molecules, 298.15 K, ±3 kJ/mol)

reaction	type	heat of reaction (kJ/mol)
COc1csc(NC(C)=O)n1 + O -> CC(=O)O + COc1csc(N)n1	hydrolysis of the C(=O)-N bond	11.5
COc1csc(NC(C)=O)n1 + C -> CC + COc1csc(NC=O)n1	exchange of groups with methane	40.4
c1ccc(Cc2c[nH]c(-c3ccccc3)n2)cc1 + O[N+](=O)[O-] -> O=[N+]([O-])c1ccccc1Cc1c[nH]c(-c2ccccc2)n1 + O	nitration of the aromatic ring with nitric acid	-122.2
c1ccc(Cc2c[nH]c(-c3ccccc3)n2)cc1 + ClCl -> Clc1ccc(-c2nc(Cc3ccccc3)c[nH]2)cc1 + Cl	chlorination of the aromatic ring	-122.9
C=CCc1cccc(C=C)c1 + O -> C=CCc1cccc(CCO)c1	addition of water to the C=C bond	-32.3
C=CCc1cccc(C=C)c1 + ClCl -> C=Cc1cccc(C(Cl)C=C)c1 + Cl	chlorination of a saturated carbon	-120.1
COC(=O)COC(=O)C(O)C(C)=O + C#N -> COC(=O)COC(=O)C(O)C(C)(O)C#N	addition of hydrogen cyanide to the carbonyl group	-48.5
COC(=O)COC(=O)C(O)C(C)=O + CO -> COC(=O)COC(=O)C(O)C(C)(O)OC	addition of methanol to the carbonyl group	-42.4
C#Cc1conn1 + ClCl -> C#Cc1nnoc1Cl + Cl	chlorination of the aromatic ring	-101.4
C#Cc1conn1 + O[N+](=O)[O-] -> C#Cc1nnoc1[N+](=O)[O-] + O	nitration of the aromatic ring with nitric acid	-64.6
O=CCOC[N+](=O)[O-] + C -> CC=O + COC[N+](=O)[O-]	exchange of groups with methane	16.6
O=CCOC[N+](=O)[O-] + CO -> COC(O)COC[N+](=O)[O-]	addition of methanol to the carbonyl group	-70.9
CC(C)C1CC(c2ccccc2)CCC1=O + CO -> COC1(O)CCC(c2ccccc2)CC1C(C)C	addition of methanol to the carbonyl group	-33.1
CC(C)C1CC(c2ccccc2)CCC1=O + O -> CC(C)C1CC(c2ccccc2)CCC1(O)O	hydration of the carbonyl group	-21.5
CC1C2CCCCC12F + [H][H] -> CCC1(F)CCCCC1	opening of the three-membered ring with hydrogen	-177.6
CC1C2CCCCC12F + ClCl -> CC1C2CC(Cl)CCC12F + Cl	chlorination of a saturated carbon	-135.1
COC(=O)c1ccc(OC(C)=O)cc1 + O -> CC(=O)O + COC(=O)c1ccc(O)cc1	hydrolysis of the C(=O)-O bond	-12.4
COC(=O)c1ccc(OC(C)=O)cc1 + ClCl -> COC(=O)c1ccc(OC(=O)CCl)cc1 + Cl	chlorination of a saturated carbon	-94.2
CC(C)CN(C)c1nnc(OCO)s1 + ClCl -> CC(C)CN(CCl)c1nnc(OCO)s1 + Cl	chlorination of a saturated carbon	-131.4
CC(C)CN(C)c1nnc(OCO)s1 -> CC(C)CN(C)c1nnc(OC=O)s1 + [H][H]	loss of hydrogen from the alcohol	61.4